Calculated heats of reaction (isolated molecules, 298.15 K, machine-learned potential, ±0.7 kcal/mol)

reaction: ΔH (kcal/mol) | Gibbs energy of reaction (kcal/mol)
- CP(C)CC(=O)CO + hydrogen ([H][H]) -> CP(C)CC(O)CO: -13.1 | -4.7
- CP(C)CC(=O)CO + methane (C) -> CCP(C)C + O=CCO: 12.1 | 9.5
- CP(C)CC(=O)Cc1ccc(Cl)cc1 + water (O) -> CP(C)CC(O)(O)Cc1ccc(Cl)cc1: -7.0 | 5.3
- CP(C)CC(=O)Cc1ccc(Cl)cc1 + hydrogen cyanide (C#N) -> CP(C)CC(O)(C#N)Cc1ccc(Cl)cc1: -11.2 | 0.9
- CS(=O)(=O)CC(=O)CC(=O)O + water (O) -> CS(=O)(=O)CC(O)(O)CC(=O)O: -9.6 | 2.8
- CS(=O)(=O)CC(=O)CC(=O)O + chlorine (ClCl) -> O=C(O)CC(=O)CS(=O)(=O)CCl + hydrogen chloride (Cl): -22.4 | -21.6
- CS(=O)(=O)CC(=O)CC(=O)OO + methane (C) -> CCS(C)(=O)=O + O=CCC(=O)OO: 8.1 | 4.8
- CS(=O)(=O)CC(=O)CC(=O)OO + hydrogen ([H][H]) -> CS(=O)(=O)CC(=O)CC(=O)O + water (O): -79.6 | -82.3
- CS(=O)(=O)CC(=O)CC(F)(F)F + methanol (CO) -> COC(O)(CC(F)(F)F)CS(C)(=O)=O: -13.7 | 0.5
- CS(=O)(=O)CC(=O)CC(F)(F)F + methylamine (CN) -> CN=C(CC(F)(F)F)CS(C)(=O)=O + water (O): -4.3 | -3.0
- CS(=O)(=O)CC(=O)CC(N)=O + methylamine (CN) -> CN=C(CC(N)=O)CS(C)(=O)=O + water (O): -4.3 | -2.4
- CS(=O)(=O)CC(=O)CC(N)=O + methanol (CO) -> COC(O)(CC(N)=O)CS(C)(=O)=O: -13.5 | 0.6
- CS(=O)(=O)CC(=O)CC1CC1 + hydroxylamine (NO) -> CS(=O)(=O)CC(CC1CC1)=NO + water (O): -11.5 | -9.7
- CS(=O)(=O)CC(=O)CC1CC1 + hydrogen ([H][H]) -> CS(=O)(=O)CC(O)CC1CC1: -16.5 | -7.3
- CS(=O)(=O)CC(=O)CC=O + methane (C) -> formaldehyde (C=O) + CCC(=O)CS(C)(=O)=O: 8.1 | 6.8
- CS(=O)(=O)CC(=O)CC=O + hydrogen peroxide (OO) -> CS(=O)(=O)CC(=O)CC(=O)O + water (O): -88.4 | -86.9